Distorted molecules: calculated positions (Å) and forces (eV/Å, ±0.009); atoms in the order of the SMILES, hydrogens last

O=NCCc1cccs1

Energy above the relaxed shape: 7.830 eV

Positions:
O1 2.656 1.459 2.195
N2 3.176 0.961 1.115
C3 1.827 0.550 0.123
C4 0.498 0.675 0.803
C5 -0.407 0.142 0.074
C6 -1.321 -1.117 0.144
C7 -2.187 -1.169 -0.845
C8 -2.152 -0.341 -2.063
S9 -0.797 1.011 -1.390
H10 2.219 0.807 -0.691
H11 2.174 -0.673 0.232
H12 0.432 0.330 2.088
H13 0.738 1.740 1.021
H14 -1.140 -1.476 1.047
H15 -2.603 -2.257 -1.096
H16 -2.753 -0.056 -2.711

Forces:
O1 2.787 -1.815 -3.765
N2 -5.172 1.971 3.251
C3 2.995 -8.117 9.500
C4 8.329 4.262 9.243
C5 -11.084 -4.972 -7.745
C6 5.268 7.306 -0.311
C7 -3.090 -3.285 -6.903
C8 8.452 -1.339 11.326
S9 -2.110 -2.064 -1.154
H10 1.600 2.712 -7.202
H11 -0.901 2.875 -0.751
H12 0.820 0.314 -3.830
H13 -2.292 0.399 -0.114
H14 -0.139 -2.919 3.429
H15 -0.063 2.428 0.939
H16 -5.398 2.246 -5.914

CSC1=C[C@@H]1C(F)(F)F

Energy above the relaxed shape: 0.831 eV

Positions:
C1 -2.365 -0.134 1.480
S2 -1.033 1.049 1.208
C3 -0.270 0.283 -0.104
C4 -0.195 -0.769 -1.047
C5 0.870 0.428 -1.055
C6 2.274 0.178 -0.582
F7 2.840 1.301 -0.117
F8 2.331 -0.731 0.392
F9 3.052 -0.259 -1.584
H10 -2.982 -0.214 0.590
H11 -2.961 0.248 2.304
H12 -1.952 -1.104 1.746
H13 -0.495 -1.568 -1.449
H14 0.844 1.183 -1.837

Forces:
C1 -0.008 0.003 0.010
S2 0.027 -0.061 -0.066
C3 0.122 -3.722 -3.250
C4 3.277 11.142 6.387
C5 -1.162 -1.322 -0.060
C6 0.003 -0.174 -0.011
F7 -0.040 0.030 0.005
F8 0.022 0.032 -0.008
F9 -0.022 0.024 0.016
H10 0.023 0.005 -0.007
H11 0.005 0.011 0.008
H12 0.012 0.010 -0.018
H13 -2.227 -5.939 -3.017
H14 -0.032 -0.040 0.012

O=[N+]([O-])[C@@H](O)[C@@H](O)C[C@@H]1CO1

Energy above the relaxed shape: 5.364 eV

Positions:
O1 1.285 -2.902 0.411
N2 0.355 -2.034 1.019
O3 0.553 -1.512 1.999
C4 -0.672 -1.742 -0.041
O5 -1.716 -1.026 0.504
C6 0.185 -0.756 -1.174
O7 -0.956 -0.237 -2.136
C8 0.845 0.466 -0.537
C9 0.061 1.653 -0.290
C10 0.397 2.308 1.162
O11 -0.920 1.572 0.908
H12 -1.288 -2.455 -0.643
H13 -1.373 -0.368 1.056
H14 0.775 -1.228 -1.640
H15 -1.732 -0.136 -1.445
H16 1.638 0.715 -1.319
H17 1.577 -0.074 0.316
H18 -0.367 2.258 -0.906
H19 0.218 3.245 1.197
H20 1.145 1.912 1.818

Forces:
O1 -3.208 2.812 2.291
N2 3.399 -7.460 -8.892
O3 -0.173 3.196 5.290
C4 -0.675 3.041 -2.074
O5 -0.751 -1.453 -0.790
C6 -11.855 6.884 6.599
O7 0.200 -1.110 3.847
C8 3.650 -3.473 -0.954
C9 1.751 -1.539 9.857
C10 -1.870 -6.732 -4.047
O11 3.088 0.294 -0.412
H12 1.938 -0.759 0.825
H13 0.683 2.254 1.388
H14 7.697 -6.838 -6.532
H15 2.081 -0.192 -2.010
H16 -0.881 0.123 0.905
H17 -2.036 2.191 -1.535
H18 -1.914 3.203 -4.302
H19 -1.096 6.272 0.482
H20 -0.026 -0.711 0.064